Computed enthalpies of isomers of C9H18O2Si (isolated molecules, 298.15 K, from a machine-learned potential, ±0.9 kJ/mol):

| isomer | enthalpy above the lowest of these (kJ/mol) |
| --- | --- |
| C[Si](C)(C)[C@@H]1CC[C@H]1CC(=O)O | 0.0 |
| C[Si](C)(C)[C@@H]1CC[C@@H]1CC(=O)O | 5.1 |